## Bond dissociation enthalpy by substituent, calculated (isolated molecules, 298.15 K, ±0.5 kcal/mol)

| substituent | molecule | product | bond dissociation enthalpy (kcal/mol) |
| --- | --- | --- | --- |
| mercapto | C=CC(S)OC(C)=N | C=C[CH]S + CC(=N)[O] | 63.2 |
| acetyl | C=CC(OC(C)=N)C(C)=O | C=C[CH]C(C)=O + CC(=N)[O] | 60.7 |
| difluoromethyl | C=CC(OC(C)=N)C(F)F | C=C[CH]C(F)F + CC(=N)[O] | 65.6 |
| aminomethyl | C=CC(CN)OC(C)=N | C=C[CH]CN + CC(=N)[O] | 67.6 |
| hydroxymethyl | C=CC(CO)OC(C)=N | C=C[CH]CO + CC(=N)[O] | 69.0 |